## Reaction thermochemistry (calculated, isolated molecules, 298.15 K, ±0.03 eV)

| reaction | type | reaction enthalpy (eV) |
| --- | --- | --- |
| O=C=CC=CC1CO1 + O -> O=C=CCC(O)C1CO1 | addition of water to the C=C bond | -0.349 |
| O=C=CC=CC1CO1 + ClCl -> O=C=CC=CC1(Cl)CO1 + Cl | chlorination of a saturated carbon | -1.350 |
| O=C=CC=CC1CO1 + Cl -> O=C=CCC(Cl)C1CO1 | addition of hydrogen chloride to the C=C bond | -0.443 |
| O=C=CC=CC1CO1 + C=C -> O=C1C=CC(C2CO2)CC1 | Diels-Alder reaction with ethylene | -2.043 |
| O=C=CC=CC1CO1 + [H][H] -> O=C=CCCC1CO1 | hydrogenation of the C=C bond | -1.081 |
| O=C=CC=CC1CO1 + C -> C=CC=C=O + CC1CO1 | exchange of groups with methane | 0.189 |
| O=C=CC=CC1CO1 + Cl -> O=C=CC(Cl)CC1CO1 | addition of hydrogen chloride to the C=C bond | -0.480 |
| O=C=CC=CC1CO1 + ClCl -> O=C=CC=CC1OC1Cl + Cl | chlorination of a saturated carbon | -1.308 |
| C=COC(=O)CCC#N + BrBr -> N#CCCC(=O)OC(Br)CBr | addition of bromine to the C=C bond | -1.174 |
| C=COC(=O)CCC#N + ClCl -> C=COC(=O)C(Cl)CC#N + Cl | chlorination of a saturated carbon | -1.028 |
| C=COC(=O)CCC#N + O -> C=CO + N#CCCC(=O)O | hydrolysis of the C(=O)-O bond | -0.003 |
| C=COC(=O)CCC#N + Cl -> N#CCCC(=O)OCCCl | addition of hydrogen chloride to the C=C bond | -0.591 |
| C=COC(=O)CCC#N + ClCl -> C=COC(=O)CC(Cl)C#N + Cl | chlorination of a saturated carbon | -0.981 |
| C=COC(=O)CCC#N + O -> N#CCCC(=O)OCCO | addition of water to the C=C bond | -0.436 |
| C=COC(=O)CCC#N + C -> C=COC(=O)CC + CC#N | exchange of groups with methane | 0.026 |
| C=COC(=O)CCC#N + Cl -> CC(Cl)OC(=O)CCC#N | addition of hydrogen chloride to the C=C bond | -0.752 |